## Conformers, computed (isolated molecules, atoms numbered as in the SMILES, hydrogens last, ±0.004 eV)

### CC(=O)O[C@@H]1CC[C@H]([SiH3])C1=O

conformer  shape                                 ΔE (eV)
1          C1-C2-O4-C5 177°; C2-O4-C5-C6 73°     0.000
2          C1-C2-O4-C5 -174°; C2-O4-C5-C6 -153°  0.045
3          C1-C2-O4-C5 179°; C2-O4-C5-C6 69°     0.088
4          C1-C2-O4-C5 -179°; C2-O4-C5-C6 -85°   0.103

### CC(C)(C)/C(O)=C/C(=O)CBr

conformer  shape                                                                                                    ΔE (eV)
1          C1-C2-C5-O6 62°; C2-C5-O6-H21 -179°; C5-C7-C8-O9 1°; C7-C8-C10-Br11 65°; hydrogen bond O6-H···O9 1.65 Å  0.000
2          C1-C2-C5-O6 178°; C2-C5-O6-H21 180°; C5-C7-C8-O9 0°; C7-C8-C10-Br11 50°; hydrogen bond O6-H···O9 1.64 Å  0.002

### CC(C)(C)/C(O)=C\C(=O)CBr

conformer  shape                                                                     ΔE (eV)
1          C1-C2-C5-O6 0°; C2-C5-O6-H21 -179°; C5-C7-C8-O9 -1°; C7-C8-C10-Br11 -64°  0.000
2          C1-C2-C5-O6 1°; C2-C5-O6-H21 -1°; C5-C7-C8-O9 -2°; C7-C8-C10-Br11 -69°    0.033